Proton affinity by substituent (computed, isolated molecules, 298.15 K, ±2 kJ/mol)

| substituent | molecule | product | proton affinity (kJ/mol) |
| --- | --- | --- | --- |
| ethynyl | C#CC(N)C(=O)NCCC | C#CC([NH3+])C(=O)NCCC | 929.7 |
| acetamido | CCCNC(=O)C(N)NC(C)=O | CCCNC(=O)C([NH3+])NC(C)=O | 921.3 |
| hydroxymethyl | CCCNC(=O)C(N)CO | CCCNC(=O)C([NH3+])CO | 936.7 |
| acetyl | CCCNC(=O)C(N)C(C)=O | CCCNC(=O)C([NH3+])C(C)=O | 928.0 |
| cyclopropyl | CCCNC(=O)C(N)C1CC1 | CCCNC(=O)C([NH3+])C1CC1 | 949.8 |
| cyano | CCCNC(=O)C(N)C#N | CCCNC(=O)C([NH3+])C#N | 877.9 |
| ethyl | CCCNC(=O)C(N)CC | CCCNC(=O)C([NH3+])CC | 943.0 |
| amino | CCCNC(=O)C(N)N | CCCNC(=O)C(N)[NH3+] | 934.6 |
| tert-butyl | CCCNC(=O)C(N)C(C)(C)C | CCCNC(=O)C([NH3+])C(C)(C)C | 952.6 |
| bromo | CCCNC(=O)C(N)Br | CCCNC(=O)C([NH3+])Br | 886.7 |
| fluoro | CCCNC(=O)C(N)F | CCCNC(=O)C([NH3+])F | 881.9 |
| formyl | CCCNC(=O)C(N)C=O | CCCNC(=O)C([NH3+])C=O | 910.2 |